Computed bond lengths and angles (isolated molecules, atoms numbered as in the SMILES, hydrogens last)

NC(=O)c1csnc1NO:

{"bond": "N1-C2", "length_angstrom": 1.373}
{"bond": "C2=O3", "length_angstrom": 1.214}
{"bond": "C2-C4", "length_angstrom": 1.486}
{"bond": "C4:C5", "length_angstrom": 1.370}
{"bond": "C5:S6", "length_angstrom": 1.692}
{"bond": "S6:N7", "length_angstrom": 1.648}
{"bond": "N7:C8", "length_angstrom": 1.314}
{"bond": "C8-N9", "length_angstrom": 1.410}
{"bond": "N9-O10", "length_angstrom": 1.438}
{"bond": "C8:C4", "length_angstrom": 1.426}

{"angle": "N1-C2-O3", "value_degrees": 122.7}
{"angle": "N1-C2-C4", "value_degrees": 115.4}
{"angle": "O3-C2-C4", "value_degrees": 121.9}
{"angle": "C2-C4-C5", "value_degrees": 122.1}
{"angle": "C2-C4-C8", "value_degrees": 128.5}
{"angle": "C5-C4-C8", "value_degrees": 109.3}
{"angle": "C4-C5-S6", "value_degrees": 109.4}
{"angle": "C5-S6-N7", "value_degrees": 95.6}
{"angle": "S6-N7-C8", "value_degrees": 108.8}
{"angle": "N7-C8-N9", "value_degrees": 120.1}
{"angle": "N7-C8-C4", "value_degrees": 116.8}
{"angle": "N9-C8-C4", "value_degrees": 123.1}
{"angle": "C8-N9-O10", "value_degrees": 109.1}

NC(=O)c1nc(C(=O)Nc2nnoc2B(O)OC=O)nn1CO:

{"bond": "N1-C2", "length_angstrom": 1.340}
{"bond": "C2=O3", "length_angstrom": 1.223}
{"bond": "C2-C4", "length_angstrom": 1.486}
{"bond": "C4:N5", "length_angstrom": 1.323}
{"bond": "N5:C6", "length_angstrom": 1.356}
{"bond": "C6-C7", "length_angstrom": 1.480}
{"bond": "C7=O8", "length_angstrom": 1.223}
{"bond": "C7-N9", "length_angstrom": 1.350}
{"bond": "N9-C10", "length_angstrom": 1.384}
{"bond": "C10:N11", "length_angstrom": 1.367}
{"bond": "N11:N12", "length_angstrom": 1.262}
{"bond": "N12:O13", "length_angstrom": 1.405}
{"bond": "O13:C14", "length_angstrom": 1.348}
{"bond": "C14-B15", "length_angstrom": 1.576}
{"bond": "B15-O16", "length_angstrom": 1.340}
{"bond": "B15-O17", "length_angstrom": 1.411}
{"bond": "O17-C18", "length_angstrom": 1.336}
{"bond": "C18=O19", "length_angstrom": 1.204}
{"bond": "C6:N20", "length_angstrom": 1.324}
{"bond": "N20:N21", "length_angstrom": 1.339}
{"bond": "N21-C22", "length_angstrom": 1.474}
{"bond": "C22-O23", "length_angstrom": 1.379}
{"bond": "N21:C4", "length_angstrom": 1.347}
{"bond": "C14:C10", "length_angstrom": 1.358}

{"angle": "N1-C2-O3", "value_degrees": 124.7}
{"angle": "N1-C2-C4", "value_degrees": 113.6}
{"angle": "O3-C2-C4", "value_degrees": 121.7}
{"angle": "C2-C4-N5", "value_degrees": 125.7}
{"angle": "C2-C4-N21", "value_degrees": 124.1}
{"angle": "N5-C4-N21", "value_degrees": 110.3}
{"angle": "C4-N5-C6", "value_degrees": 102.4}
{"angle": "N5-C6-C7", "value_degrees": 122.4}
{"angle": "N5-C6-N20", "value_degrees": 114.8}
{"angle": "C7-C6-N20", "value_degrees": 122.8}
{"angle": "C6-C7-O8", "value_degrees": 123.3}
{"angle": "C6-C7-N9", "value_degrees": 113.5}
{"angle": "O8-C7-N9", "value_degrees": 123.2}
{"angle": "C7-N9-C10", "value_degrees": 120.9}

NC(=O)c1nc(C(=O)O[C@@H](CO)c2nnns2)cnc1N:

{"bond": "N1-C2", "length_angstrom": 1.344}
{"bond": "C2=O3", "length_angstrom": 1.227}
{"bond": "C2-C4", "length_angstrom": 1.495}
{"bond": "C4:N5", "length_angstrom": 1.320}
{"bond": "N5:C6", "length_angstrom": 1.334}
{"bond": "C6-C7", "length_angstrom": 1.478}
{"bond": "C7=O8", "length_angstrom": 1.204}
{"bond": "C7-O9", "length_angstrom": 1.352}
{"bond": "O9-C10", "length_angstrom": 1.431}
{"bond": "C10-C11", "length_angstrom": 1.528}
{"bond": "C11-O12", "length_angstrom": 1.403}
{"bond": "C10-C13", "length_angstrom": 1.495}
{"bond": "C13:N14", "length_angstrom": 1.309}
{"bond": "N14:N15", "length_angstrom": 1.360}
{"bond": "N15:N16", "length_angstrom": 1.276}
{"bond": "N16:S17", "length_angstrom": 1.679}
{"bond": "C6:C18", "length_angstrom": 1.395}
{"bond": "C18:N19", "length_angstrom": 1.323}
{"bond": "N19:C20", "length_angstrom": 1.345}
{"bond": "C20-N21", "length_angstrom": 1.336}
{"bond": "C20:C4", "length_angstrom": 1.427}
{"bond": "S17:C13", "length_angstrom": 1.695}

{"angle": "N1-C2-O3", "value_degrees": 123.6}
{"angle": "N1-C2-C4", "value_degrees": 114.5}
{"angle": "O3-C2-C4", "value_degrees": 122.0}
{"angle": "C2-C4-N5", "value_degrees": 117.2}
{"angle": "C2-C4-C20", "value_degrees": 121.7}
{"angle": "N5-C4-C20", "value_degrees": 121.1}
{"angle": "C4-N5-C6", "value_degrees": 118.2}
{"angle": "N5-C6-C7", "value_degrees": 119.8}
{"angle": "N5-C6-C18", "value_degrees": 120.7}
{"angle": "C7-C6-C18", "value_degrees": 119.5}
{"angle": "C6-C7-O8", "value_degrees": 124.2}
{"angle": "C6-C7-O9", "value_degrees": 112.1}
{"angle": "O8-C7-O9", "value_degrees": 123.7}
{"angle": "C7-O9-C10", "value_degrees": 115.6}